Computed vibrations of N#C[C@H](Cl)CCc1ccc(N)cc1, C10H11ClN2 (isolated molecules, harmonic):

Vibrational wavenumbers, cm⁻¹: 32, 42, 45, 120, 132, 197, 225, 245, 277, 310, 326, 404, 417, 433, 486, 490, 539, 566, 622, 652, 727, 732, 755, 832, 837, 848, 878, 921, 955, 973, 976, 1034, 1047, 1098, 1101, 1145, 1182, 1201, 1215, 1238, 1272, 1308, 1332, 1355, 1356, 1374, 1384, 1472, 1490, 1497, 1560, 1632, 1658, 1676, 2293, 3047, 3059, 3093, 3106, 3119, 3161, 3168, 3180, 3184, 3570, 3673
Zero-point energy: 120.5 kcal/mol
Entropy at 298.15 K (vibrations below 60 cm^-1 counted as 60): 467.7 J/(mol K)
Rotational constants (GHz): 1.231, 0.356, 0.343